## Conformers of CC[C@@H]1CNC[C@H]2[C@@](OC)(OC(C)=O)CCC[C@]12C(=O)O (calculated, gas phase, atoms numbered as in the SMILES, hydrogens last, machine-learned potential, ±0.1 kcal/mol)

{"conformer": "1", "shape": "C1-C2-C3-C4 -58°; C7-C8-O9-C10 -180°; C7-C8-O11-C12 156°; C8-O11-C12-C13 -168°; C17-C18-C19-O20 -2°; hydrogen bond O21-H···N5 1.65 Å", "energy_above_the_lowest_kcal_per_mol": 0.00}
{"conformer": "2", "shape": "C1-C2-C3-C4 54°; C7-C8-O9-C10 -82°; C7-C8-O11-C12 172°; C8-O11-C12-C13 -176°; C17-C18-C19-O20 -2°; hydrogen bond O21-H···N5 1.66 Å", "energy_above_the_lowest_kcal_per_mol": 4.95}
{"conformer": "3", "shape": "C1-C2-C3-C4 53°; C7-C8-O9-C10 110°; C7-C8-O11-C12 162°; C8-O11-C12-C13 -165°; C17-C18-C19-O20 0°; hydrogen bond O21-H···N5 1.67 Å", "energy_above_the_lowest_kcal_per_mol": 5.56}